Conformers, computed (isolated molecules, atoms numbered as in the SMILES, hydrogens last, from a machine-learned potential, ±0.004 eV)

NC(=O)[C@H](Cl)C[C@H]1CO1

conformer,shape,relative energy (eV)
1,H10-N1-C2-O3 -170°; N1-C2-C4-Cl5 8°; C2-C4-C6-C7 72°; C4-C6-C7-C8 -134°,0.000
2,H10-N1-C2-O3 -163°; N1-C2-C4-Cl5 -55°; C2-C4-C6-C7 -72°; C4-C6-C7-C8 -136°,0.002
3,H10-N1-C2-O3 171°; N1-C2-C4-Cl5 20°; C2-C4-C6-C7 -71°; C4-C6-C7-C8 -141°,0.011
4,H10-N1-C2-O3 166°; N1-C2-C4-Cl5 34°; C2-C4-C6-C7 -59°; C4-C6-C7-C8 97°,0.022

NC(=O)[C@H](Cl)C[C@@H]1CO1

conformer,shape,relative energy (eV)
1,H10-N1-C2-O3 176°; N1-C2-C4-Cl5 4°; C2-C4-C6-C7 -170°; C4-C6-C7-C8 135°,0.000
2,H10-N1-C2-O3 177°; N1-C2-C4-Cl5 4°; C2-C4-C6-C7 61°; C4-C6-C7-C8 -92°,0.009
3,H10-N1-C2-O3 3°; N1-C2-C4-Cl5 13°; C2-C4-C6-C7 -170°; C4-C6-C7-C8 -99°,0.032
4,H10-N1-C2-O3 6°; N1-C2-C4-Cl5 24°; C2-C4-C6-C7 -63°; C4-C6-C7-C8 -90°,0.054

CN(CN)C(=O)C[N+](=O)[O-]

conformer,shape,relative energy (eV)
1,C1-N2-C3-N4 -93°; N2-C3-N4-H16 -63°; C1-N2-C5-O6 170°; N2-C5-C7-N8 66°; C5-C7-N8-O9 -155°,0.000
2,C1-N2-C3-N4 -63°; N2-C3-N4-H16 62°; C1-N2-C5-O6 -2°; N2-C5-C7-N8 -94°; C5-C7-N8-O9 38°; hydrogen bond N4-H···O9 2.29 Å,0.016
3,C1-N2-C3-N4 108°; N2-C3-N4-H16 -58°; C1-N2-C5-O6 -179°; N2-C5-C7-N8 177°; C5-C7-N8-O9 -89°,0.070
4,C1-N2-C3-N4 -79°; N2-C3-N4-H16 162°; C1-N2-C5-O6 162°; N2-C5-C7-N8 -175°; C5-C7-N8-O9 -92°,0.070
5,C1-N2-C3-N4 111°; N2-C3-N4-H16 -63°; C1-N2-C5-O6 -2°; N2-C5-C7-N8 -97°; C5-C7-N8-O9 -142°,0.076

O=C(CCl)NO

conformer,shape,relative energy (eV)
1,O1-C2-C3-Cl4 173°; O1-C2-N5-O6 -9°; C2-N5-O6-H10 4°; hydrogen bond O6-H···O1 1.97 Å,0.000
2,O1-C2-C3-Cl4 -120°; O1-C2-N5-O6 -157°; C2-N5-O6-H10 -105°,0.139
3,O1-C2-C3-Cl4 -95°; O1-C2-N5-O6 160°; C2-N5-O6-H10 123°,0.225

BrCS[C@]12CCCC[C@H]1CCC2

conformer,shape,relative energy (eV)
1,Br1-C2-S3-C4 93°; C2-S3-C4-C5 71°; S3 on C4 equatorial; C12 on C4 axial; C10 on C9 equatorial,0.000
2,Br1-C2-S3-C4 -94°; C2-S3-C4-C5 -72°; S3 on C4 equatorial; C12 on C4 axial; C10 on C9 equatorial,0.018
3,Br1-C2-S3-C4 90°; C2-S3-C4-C5 -58°; S3 on C4 equatorial; C12 on C4 axial; C10 on C9 equatorial,0.031
4,Br1-C2-S3-C4 91°; C2-S3-C4-C5 -61°,0.096
5,Br1-C2-S3-C4 -169°; C2-S3-C4-C5 -56°; S3 on C4 equatorial; C12 on C4 axial; C10 on C9 equatorial,0.121

CS(=O)(=O)C[C@](N)(C#N)CC#N

conformer,shape,relative energy (eV)
1,C1-S2-C5-C6 86°; S2-C5-C6-N7 67°; C5-C6-N7-H18 -59°; C5-C6-C10-C11 -175°; hydrogen bond N7-H···O3 2.10 Å,0.000
2,C1-S2-C5-C6 -83°; S2-C5-C6-N7 177°; C5-C6-N7-H18 176°; C5-C6-C10-C11 -173°,0.046
3,C1-S2-C5-C6 162°; S2-C5-C6-N7 -74°; C5-C6-N7-H18 64°; C5-C6-C10-C11 178°; hydrogen bond N7-H···O3 2.17 Å,0.071
4,C1-S2-C5-C6 -180°; S2-C5-C6-N7 -59°; C5-C6-N7-H18 47°; C5-C6-C10-C11 50°; hydrogen bond N7-H···O3 2.25 Å,0.091
5,C1-S2-C5-C6 168°; S2-C5-C6-N7 -70°; C5-C6-N7-H18 -177°; C5-C6-C10-C11 56°; hydrogen bond N7-H···O3 2.11 Å,0.093